**Calculated acidities of C=C(C)C(C)(O)C#N (isolated molecules, 298.15 K, ±1.9 kJ/mol)**

| ion formed | atom | deprotonation enthalpy (kJ/mol) |
| --- | --- | --- |
| C=C(C)C(C)([O-])C#N | O | 1479.9 |